# Tautomers (computed, isolated molecules, 298.15 K, ±2 kJ/mol)

tautomer A	tautomer B	ΔH (A to B) (kJ/mol)	ΔG (A to B) (kJ/mol)
CC(=O)Nc1nc(F)co1	C=C(O)Nc1nc(F)co1	83	84
CC(=O)Nc1nc(F)co1	CC(=O)N=c1[nH]c(F)co1	33	33
CC(=O)Nc1nc(F)co1	C=C(O)N=c1[nH]c(F)co1	136	137
CC(=O)Nc1nc(F)co1	CC(O)=Nc1nc(F)co1	7	10
CC(=O)Nc1nc(O)co1	C=C(O)NC1=NC(=O)CO1	19	22
CC(=O)Nc1nc(O)co1	CC(=O)N=C1N=C(O)CO1	20	19
CC(=O)Nc1nc(O)co1	C=C(O)N=C1N=C(O)CO1	85	88
CC(=O)Nc1nc(O)co1	CC(=O)N=c1[nH]c(O)co1	32	32
CC(=O)Nc1nc(OC(C)=O)co1	CC(=O)N=c1[nH]c(OC(C)=O)co1	67	65
CC(=O)Nc1nc(OC(C)=O)co1	C=C(O)Nc1nc(OC(C)=O)co1	81	83
CC(=O)Nc1nc(OC(C)=O)co1	C=C(O)N=c1[nH]c(OC(C)=O)co1	139	138
CC(=O)Nc1nc(OC(C)=O)co1	CC(=O)Oc1coc(N=C(C)O)n1	7	10
CC(=O)Nc1nc([N+](=O)[O-])co1	CC(O)=Nc1nc([N+](=O)[O-])co1	5	7
CC(=O)Nc1nc([N+](=O)[O-])co1	CC(=O)N=c1[nH]c([N+](=O)[O-])co1	25	26
CC(=O)Nc1nc([N+](=O)[O-])co1	C=C(O)N=c1[nH]c([N+](=O)[O-])co1	120	122
CC(=O)Nc1nc([N+](=O)[O-])co1	C=C(O)Nc1nc([N+](=O)[O-])co1	83	84